Relaxed molecules: calculated positions (bohr); atoms in the order of the SMILES, hydrogens last

## C[S@](=O)[C@H]1[C@H]2[C@@H](Cl)[C@H]21

atom  x (bohr)  y (bohr)  z (bohr)
C1    3.694     -1.414    1.018
S2    0.584     -2.556    1.771
O3    0.512     -5.247    0.985
C4    -0.999    -0.953    -0.859
C5    -3.276    0.663     -0.624
C6    -2.152    2.974     0.452
Cl7   -0.884    3.121     3.573
C8    -0.798    1.740     -1.638
H9    4.993     -2.396    2.272
H10   4.108     -1.879    -0.942
H11   3.770     0.613     1.347
H12   -1.021    -2.349    -2.369
H13   -5.073    0.461     -1.549
H14   -3.093    4.739     0.045
H15   -0.366    2.485     -3.481

## CP(C)c1cc([SiH3])no1

atom  x (bohr)  y (bohr)  z (bohr)
C1    0.531     2.119     -4.981
P2    -1.242    -0.543    -3.630
C3    0.987     -3.113    -4.325
C4    -0.478    -0.063    -0.315
C5    -1.992    0.036     1.756
C6    -0.307    0.452     3.823
Si7   -0.938    0.782     7.279
N8    2.039     0.590     3.021
O9    1.951     0.266     0.402
H10   -0.399    3.885     -4.486
H11   0.507     1.934     -7.032
H12   2.479     2.163     -4.323
H13   0.368     -4.835    -3.384
H14   0.967     -3.452    -6.356
H15   2.902     -2.658    -3.728
H16   -4.014    -0.155    1.798
H17   1.440     1.413     8.566
H18   -2.827    2.793     7.662
H19   -1.973    -1.614    8.250

## CCC#CCC(=O)O

atom  x (bohr)  y (bohr)  z (bohr)
C1    -5.230    -0.423    0.953
C2    -3.818    -1.905    -1.083
C3    -1.126    -1.283    -1.130
C4    1.077     -0.706    -1.095
C5    3.740     -0.020    -1.067
C6    4.403     1.896     0.945
O7    3.000     2.832     2.452
O8    6.894     2.446     0.829
H9    -7.226    -0.926    0.950
H10   -4.451    -0.828    2.811
H11   -5.061    1.598     0.623
H12   -4.033    -3.930    -0.762
H13   -4.630    -1.509    -2.936
H14   4.325     0.765     -2.881
H15   4.930     -1.675    -0.756
H16   7.206     3.667     2.147

## C[Si](C)(C)[C@H](O)C(=O)CC(F)(F)F

atom  x (bohr)  y (bohr)  z (bohr)
C1    -0.253    -4.675    -3.268
Si2   -0.483    -2.207    -0.776
C3    -3.733    -0.824    -0.748
C4    0.402     -3.448    2.391
C5    2.031     0.267     -1.685
O6    4.325     -1.094    -1.909
C7    2.301     2.340     0.195
O8    4.113     2.417     1.602
C9    0.263     4.358     0.236
C10   -0.601    5.034     2.867
F11   -1.285    2.969     4.168
F12   -2.630    6.547     2.756
F13   1.157     6.229     4.200
H14   -1.484    -6.269    -2.825
H15   -0.815    -3.937    -5.108
H16   1.681     -5.364    -3.415
H17   -5.112    -2.347    -0.560
H18   -4.163    0.169     -2.503
H19   -4.031    0.468     0.827
H20   2.339     -4.146    2.375
H21   -0.835    -5.007    2.928
H22   0.253     -1.991    3.840
H23   1.514     1.104     -3.512
H24   5.411     -0.416    -0.600
H25   1.024     6.062     -0.637
H26   -1.388    3.762     -0.836

## O=[N+]([O-])[C@H](Br)CF

atom  x (bohr)  y (bohr)  z (bohr)
O1    4.225     1.472     -0.120
N2    1.961     1.700     0.231
O3    0.925     3.321     1.490
C4    0.299     -0.234    -1.030
Br5   -1.398    1.352     -3.814
C6    -1.631    -1.230    0.810
F7    -0.356    -2.423    2.743
H8    1.557     -1.674    -1.758
H9    -2.838    -2.595    -0.142
H10   -2.743    0.313     1.588

## C#CCCN(C)C(C)=O

atom  x (bohr)  y (bohr)  z (bohr)
C1    3.524     -4.740    1.151
C2    3.691     -2.606    0.370
C3    3.844     -0.034    -0.628
C4    1.561     0.661     -2.260
N5    -0.801    0.658     -0.865
C6    -2.367    -1.596    -0.866
C7    -1.244    2.663     0.689
C8    -3.631    2.598     2.246
O9    0.231     4.440     0.804
H10   3.403     -6.616    1.846
H11   3.974     1.321     0.917
H12   5.559     0.155     -1.759
H13   1.379     -0.664    -3.824
H14   1.855     2.553     -3.012
H15   -4.358    -1.095    -0.824
H16   -2.011    -2.638    -2.600
H17   -1.948    -2.840    0.721
H18   -3.708    0.912     3.424
H19   -5.301    2.600     1.042
H20   -3.647    4.268     3.432